## Calculated electron affinities of radicals (gas phase, 298.15 K, ±0.019 eV)

radical: anion; electron affinity (eV)
N#CC1=C[N]N=N1: N#Cc1c[n-]nn1; 4.408